**Reaction enthalpies from bond strengths (calculated, isolated molecules, 298.15 K, bond dissociation enthalpies in kcal/mol, machine-learned potential, ±0.5 kcal/mol)**

CCCC(S)CN(C)C + BrBr (bromine) -> CCCC(S)Br + CN(C)CBr
Broken: C-C in CCCC(S)CN(C)C 75.1, Br-Br in BrBr (bromine) 46.0
Formed: C-Br in CCCC(S)Br 63.6, C-Br in CN(C)CBr 69.2
ΔH = 121.1 - 132.8 = -11.7 kcal/mol

CCCCC(C=O)CSC + N (ammonia) -> CCCN + CSCC(C)C=O
Broken: C-C in CCCCC(C=O)CSC 89.1, N-H in N (ammonia) 107.2
Formed: C-N in CCCN 85.4, C-H in CSCC(C)C=O 101.9
ΔH = 196.3 - 187.3 = 9.0 kcal/mol

CCCCC(CN)NC(C)=O + C (methane) -> CN (methylamine) + CCCCC(C)NC(C)=O
Broken: N-C in CCCCC(CN)NC(C)=O 87.9, C-H in C (methane) 104.7
Formed: N-C in CN (methylamine) 84.2, C-H in CCCCC(C)NC(C)=O 102.4
ΔH = 192.6 - 186.6 = 6.0 kcal/mol